# Conformers (computed, isolated molecules, atoms numbered as in the SMILES, hydrogens last, ±0.1 kcal/mol)

## S=C(CC1CC1)OCc1cccs1

conformer	shape	relative energy (kcal/mol)
1	S1-C2-C3-C4 87°; C2-C3-C4-C5 78°; S1-C2-O7-C8 -8°; C2-O7-C8-C9 -86°; O7-C8-C9-C10 102°	0.00
2	S1-C2-C3-C4 112°; C2-C3-C4-C5 -149°; S1-C2-O7-C8 -1°; C2-O7-C8-C9 -178°; O7-C8-C9-C10 -110°	0.18
3	S1-C2-C3-C4 112°; C2-C3-C4-C5 -150°; S1-C2-O7-C8 -1°; C2-O7-C8-C9 -178°; O7-C8-C9-C10 101°	0.28
4	S1-C2-C3-C4 88°; C2-C3-C4-C5 151°; S1-C2-O7-C8 -1°; C2-O7-C8-C9 -180°; O7-C8-C9-C10 105°	0.35
5	S1-C2-C3-C4 114°; C2-C3-C4-C5 -148°; S1-C2-O7-C8 2°; C2-O7-C8-C9 89°; O7-C8-C9-C10 -103°	0.47

## S=C(CC1CC1)OCc1ccncc1

conformer	shape	relative energy (kcal/mol)
1	S1-C2-C3-C4 -110°; C2-C3-C4-C5 145°; S1-C2-O7-C8 4°; C2-O7-C8-C9 77°; O7-C8-C9-C10 33°	0.00
2	S1-C2-C3-C4 -95°; C2-C3-C4-C5 -85°; S1-C2-O7-C8 3°; C2-O7-C8-C9 77°; O7-C8-C9-C10 32°	0.03
3	S1-C2-C3-C4 86°; C2-C3-C4-C5 153°; S1-C2-O7-C8 -3°; C2-O7-C8-C9 -79°; O7-C8-C9-C10 141°	0.10
4	S1-C2-C3-C4 -93°; C2-C3-C4-C5 -81°; S1-C2-O7-C8 2°; C2-O7-C8-C9 173°; O7-C8-C9-C10 -56°	0.37
5	S1-C2-C3-C4 108°; C2-C3-C4-C5 -79°; S1-C2-O7-C8 -1°; C2-O7-C8-C9 -180°; O7-C8-C9-C10 113°	0.53

## S=C(CC1CCC1)OCC1CC1

conformer	shape	relative energy (kcal/mol)
1	S1-C2-C3-C4 -96°; C2-C3-C4-C5 -68°; S1-C2-O8-C9 1°; C2-O8-C9-C10 177°; O8-C9-C10-C11 -151°	0.00
2	S1-C2-C3-C4 -106°; C2-C3-C4-C5 171°; S1-C2-O8-C9 0°; C2-O8-C9-C10 175°; O8-C9-C10-C11 -152°	0.06
3	S1-C2-C3-C4 109°; C2-C3-C4-C5 -65°; S1-C2-O8-C9 0°; C2-O8-C9-C10 -177°; O8-C9-C10-C11 -80°	0.16
4	S1-C2-C3-C4 28°; C2-C3-C4-C5 69°; S1-C2-O8-C9 1°; C2-O8-C9-C10 -179°; O8-C9-C10-C11 -151°	0.46
5	S1-C2-C3-C4 109°; C2-C3-C4-C5 -65°; S1-C2-O8-C9 0°; C2-O8-C9-C10 84°; O8-C9-C10-C11 76°	0.57

## S=C(CC1CCC1)OCOc1ccccc1

conformer	shape	relative energy (kcal/mol)
1	S1-C2-C3-C4 -109°; C2-C3-C4-C5 -76°; S1-C2-O8-C9 -1°; C2-O8-C9-O10 169°; O8-C9-O10-C11 -77°	0.00
2	S1-C2-C3-C4 -106°; C2-C3-C4-C5 44°; S1-C2-O8-C9 -1°; C2-O8-C9-O10 168°; O8-C9-O10-C11 -76°	0.63
3	S1-C2-C3-C4 92°; C2-C3-C4-C5 69°; S1-C2-O8-C9 3°; C2-O8-C9-O10 81°; O8-C9-O10-C11 74°	0.94
4	S1-C2-C3-C4 111°; C2-C3-C4-C5 -169°; S1-C2-O8-C9 -1°; C2-O8-C9-O10 -176°; O8-C9-O10-C11 -78°	0.95
5	S1-C2-C3-C4 -102°; C2-C3-C4-C5 74°; S1-C2-O8-C9 -1°; C2-O8-C9-O10 -171°; O8-C9-O10-C11 77°	1.01

## S=C(CC1CCC1)OCc1cccs1

conformer	shape	relative energy (kcal/mol)
1	S1-C2-C3-C4 -89°; C2-C3-C4-C5 -171°; S1-C2-O8-C9 6°; C2-O8-C9-C10 90°; O8-C9-C10-C11 96°	0.00
2	S1-C2-C3-C4 -94°; C2-C3-C4-C5 -68°; S1-C2-O8-C9 3°; C2-O8-C9-C10 175°; O8-C9-C10-C11 116°	0.60
3	S1-C2-C3-C4 104°; C2-C3-C4-C5 -171°; S1-C2-O8-C9 0°; C2-O8-C9-C10 -179°; O8-C9-C10-C11 107°	0.83
4	S1-C2-C3-C4 80°; C2-C3-C4-C5 64°; S1-C2-O8-C9 -1°; C2-O8-C9-C10 179°; O8-C9-C10-C11 98°	0.93
5	S1-C2-C3-C4 109°; C2-C3-C4-C5 -170°; S1-C2-O8-C9 3°; C2-O8-C9-C10 89°; O8-C9-C10-C11 -103°	1.06

## S=C(C[C@@H]1CO1)OC[C@@H]1CO1

conformer	shape	relative energy (kcal/mol)
1	S1-C2-C3-C4 107°; C2-C3-C4-C5 -92°; S1-C2-O7-C8 -1°; C2-O7-C8-C9 -178°; O7-C8-C9-C10 149°	0.00
2	S1-C2-C3-C4 -88°; C2-C3-C4-C5 -87°; S1-C2-O7-C8 3°; C2-O7-C8-C9 83°; O7-C8-C9-C10 144°	0.21
3	S1-C2-C3-C4 -125°; C2-C3-C4-C5 144°; S1-C2-O7-C8 0°; C2-O7-C8-C9 180°; O7-C8-C9-C10 149°	0.50
4	S1-C2-C3-C4 104°; C2-C3-C4-C5 -92°; S1-C2-O7-C8 -1°; C2-O7-C8-C9 -178°; O7-C8-C9-C10 -95°	0.74
5	S1-C2-C3-C4 102°; C2-C3-C4-C5 -92°; S1-C2-O7-C8 1°; C2-O7-C8-C9 179°; O7-C8-C9-C10 18°	0.92